## Computed isomers (isolated molecules, 298.15 K)

### C6H8S (±0.007 eV)

isomer: enthalpy above the lowest of these (eV)
C#CC/C=C/CS: 0.000
C#CC/C=C\CS: 0.086

### C10H7NOS (±0.02 eV)

O=Cc1csc(-c2ccccc2)n1: 0.000
C#Cc1cc2ocnc2cc1SC: 1.792
CC#Cc1cc(-c2cccs2)on1: 2.973
O=Cc1nc(-c2ccccc2)cs1: 0.053
O=C(c1ccccc1)c1cncs1: 0.064

### C5H9NO3 (±0.018 eV)

CO[C@H]1C[C@H](N)C(=O)O1: 0.771
CN(C)C(=O)CC(=O)O: 0.000
NC[C@H]1C[C@@H](O)C(=O)O1: 0.600
CO[C@H]1C[C@@H](N)OC1=O: 0.856
N[C@H]1C[C@@H](CO)C(=O)O1: 0.298
CO[C@H]1CC(=O)N(O)C1: 2.440
N[C@H]1C[C@@H](CO)OC1=O: 0.587
NC(=O)CCC(=O)CO: 0.216
O=C1C[C@H](O)CN1CO: 0.502
NCC(=O)C(=O)CCO: 1.311
O=C1C[C@H](CO)CN1O: 2.023
NC[C@H]1C[C@@H](O)OC1=O: 0.196

### C12H24N2O2S (±0.03 eV)

NS(=O)(=O)[C@]12CCCCCC[C@@H]1CCCCN2: 0.412
NS(=O)(=O)C[C@H]1CC[C@@H]2CCCCNC[C@H]2C1: 0.000
CCOC[C@]12CSC[C@H]1N(CN)C[C@H](O)[C@H]2C: 0.630
CO[C@H]1OCN[C@@H]2[C@@H](CN)CS[C@]12C(C)(C)C: 0.676